Proton affinities, computed (isolated molecules, 298.15 K, ±2 kJ/mol)

**COc1cc2ccccc2o1**

| ion formed | atom | proton affinity (kJ/mol) |
| --- | --- | --- |
| C[OH+]c1cc2ccccc2o1 | O | 744.4 |

**Nc1ccccc1[N+](=O)[O-]**

| ion formed | atom | proton affinity (kJ/mol) |
| --- | --- | --- |
| [NH3+]c1ccccc1[N+](=O)[O-] | N | 854.7 |

**CC(=O)C=C(O)C(C)C**

| ion formed | atom | proton affinity (kJ/mol) |
| --- | --- | --- |
| CC(=[OH+])C=C(O)C(C)C | O | 872.2 |